Dissociation curves, calculated (isolated molecules, molecules kept rigid in the shapes that they have in contact, zero with the same shapes far apart, from a machine-learned potential, ±0.1 kcal/mol)

COC1CCC1 and methane, C, C···C

distance (Å): interaction energy (kcal/mol)
- 3.31: -0.5
- 3.51: -1.4
- 3.71: -1.6
- 3.91: -1.5
- 4.11: -1.3
- 4.41: -0.9
- 4.71: -0.7
- 5.21: -0.4
- 5.71: -0.2
- 6.71: -0.1
- 7.71: 0.0
- 9.71: 0.0

C=CCO[SiH3] and benzene, c1ccccc1, Si···C

- 3.68: -2.1
- 3.88: -3.6
- 4.08: -3.9
- 4.28: -3.7
- 4.48: -3.3
- 4.78: -2.6
- 5.08: -1.9
- 5.58: -1.2
- 6.08: -0.7
- 7.08: -0.3
- 8.08: -0.1
- 10.08: 0.0

CC[C@@H](Br)C=O and benzene, c1ccccc1, C···C

- 3.13: -2.3
- 3.33: -4.2
- 3.53: -4.6
- 3.73: -4.4
- 3.93: -3.9
- 4.23: -3.0
- 4.53: -2.3
- 5.03: -1.4
- 5.53: -0.9
- 6.53: -0.4
- 7.53: -0.2
- 9.53: 0.0